# Conformers of CC(=O)[C@H](F)Cc1ccc(C(F)(F)F)cc1, calculated (isolated molecules, atoms numbered as in the SMILES, hydrogens last, machine-learned potential, ±0.4 kJ/mol)

{"conformer": "1", "shape": "C1-C2-C4-F5 8°; C2-C4-C6-C7 57°; C4-C6-C7-C8 83°; C9-C10-C11-F12 -92°", "energy_above_the_lowest_kj_per_mol": 0.0}
{"conformer": "2", "shape": "C1-C2-C4-F5 1°; C2-C4-C6-C7 -173°; C4-C6-C7-C8 93°; C9-C10-C11-F12 -102°", "energy_above_the_lowest_kj_per_mol": 5.3}
{"conformer": "3", "shape": "C1-C2-C4-F5 3°; C2-C4-C6-C7 -172°; C4-C6-C7-C8 -83°; C9-C10-C11-F12 -74°", "energy_above_the_lowest_kj_per_mol": 5.4}
{"conformer": "4", "shape": "C1-C2-C4-F5 -47°; C2-C4-C6-C7 -84°; C4-C6-C7-C8 -82°; C9-C10-C11-F12 -153°", "energy_above_the_lowest_kj_per_mol": 11.6}